**Bond strengths, calculated (gas phase, 298.15 K, some bonds left out, from a machine-learned potential, ±2 kJ/mol)**

CC(=O)CC(=O)c1cccc(Cl)c1

| bond | radicals formed | bond dissociation enthalpy (kJ/mol) |
| --- | --- | --- |
| C-C | C[C]=O (acetyl radical) + [CH2]C(=O)c1cccc(Cl)c1 | 323.9 |
| C-C | [CH2]C(C)=O + O=[C]c1cccc(Cl)c1 | 327.7 |
| C-C | [CH3] (methyl radical) + O=[C]CC(=O)c1cccc(Cl)c1 | 364.5 |
| C-H | CC(=O)[CH]C(=O)c1cccc(Cl)c1 + [H] (hydrogen atom) | 386.8 |
| C-H | [CH2]C(=O)CC(=O)c1cccc(Cl)c1 + [H] (hydrogen atom) | 402.6 |
| C-Cl | CC(=O)CC(=O)c1c[c]ccc1 + [Cl] (chlorine atom) | 403.5 |
| C-C | CC(=O)C[C]=O + Clc1c[c]ccc1 | 412.6 |
| C-H | CC(=O)CC(=O)c1c[c]cc(Cl)c1 + [H] (hydrogen atom) | 473.6 |
| C-H | CC(=O)CC(=O)c1[c]ccc(Cl)c1 + [H] (hydrogen atom) | 475.1 |
| C-H | CC(=O)CC(=O)c1cc[c]c(Cl)c1 + [H] (hydrogen atom) | 479.4 |
| C-H | CC(=O)CC(=O)c1[c]c(Cl)ccc1 + [H] (hydrogen atom) | 479.9 |

COP(=O)(CC(O)CC#N)OC

| bond | radicals formed | bond dissociation enthalpy (kJ/mol) |
| --- | --- | --- |
| C-C | COP(=O)(C[CH]O)OC + [CH2]C#N | 335.7 |
| C-C | [CH2]P(=O)(OC)OC + N#CC[CH]O | 385.5 |
| C-O | [CH3] (methyl radical) + COP([O])(=O)CC(O)CC#N | 388.9 |
| C-H | COP(=O)(C[C](O)CC#N)OC + [H] (hydrogen atom) | 392.9 |
| C-H | COP(=O)(CC(O)[CH]C#N)OC + [H] (hydrogen atom) | 396.1 |
| C-P | CO[P](=O)OC + [CH2]C(O)CC#N | 402.9 |
| C-H | [CH2]OP(=O)(CC(O)CC#N)OC + [H] (hydrogen atom) | 415.4 |
| C-O | COP(=O)(C[CH]CC#N)OC + [OH] (hydroxyl radical) | 416.5 |
| C-H | COP(=O)([CH]C(O)CC#N)OC + [H] (hydrogen atom) | 421.8 |
| O-P | C[O] (methoxy radical) + CO[P](=O)CC(O)CC#N | 463.1 |
| O-H | COP(=O)(CC([O])CC#N)OC + [H] (hydrogen atom) | 465.2 |
| C-C | [CH2]C(O)CP(=O)(OC)OC + [C]#N | 512.7 |

C=C(Br)C=CNC(C)=O

| bond | radicals formed | bond dissociation enthalpy (kJ/mol) |
| --- | --- | --- |
| C-Br | C=[C]C=CNC(C)=O + [Br] (bromine atom) | 284.1 |
| C-N | C=C(Br)C=C[NH] + C[C]=O (acetyl radical) | 322.1 |
| C-C | C=C(Br)C=CN[C]=O + [CH3] (methyl radical) | 374.8 |
| N-H | C=C(Br)C=C[N]C(C)=O + [H] (hydrogen atom) | 376.6 |
| C-H | [CH2]C(=O)NC=CC(=C)Br + [H] (hydrogen atom) | 409.4 |
| C-H | C=C(Br)C=[C]NC(C)=O + [H] (hydrogen atom) | 459.1 |
| C-H | C=C(Br)[C]=CNC(C)=O + [H] (hydrogen atom) | 459.2 |
| C-H | [CH]=C(Br)C=CNC(C)=O + [H] (hydrogen atom) | 463.5 |
| C-N | [CH]=CC(=C)Br + CC([NH])=O | 467.0 |
| C-C | C=[C]Br + [CH]=CNC(C)=O | 483.5 |

CC(=O)Oc1ccncc1S

| bond | radicals formed | bond dissociation enthalpy (kJ/mol) |
| --- | --- | --- |
| C-O | C[C]=O (acetyl radical) + [O]c1ccncc1S | 307.4 |
| S-H | CC(=O)Oc1ccncc1[S] + [H] (hydrogen atom) | 338.8 |
| C-S | CC(=O)Oc1[c]cncc1 + [SH] (sulfanyl radical) | 372.3 |
| C-C | [CH3] (methyl radical) + O=[C]Oc1ccncc1S | 400.1 |
| C-H | [CH2]C(=O)Oc1ccncc1S + [H] (hydrogen atom) | 413.2 |
| C-O | CC([O])=O + Sc1[c]ccnc1 | 420.5 |
| C-H | CC(=O)Oc1ccn[c]c1S + [H] (hydrogen atom) | 451.3 |
| C-H | CC(=O)Oc1c[c]ncc1S + [H] (hydrogen atom) | 452.0 |
| C-H | CC(=O)Oc1[c]cncc1S + [H] (hydrogen atom) | 478.4 |

COc1c[nH]c2cc([N+](=O)[O-])ccc12

| bond | radicals formed | bond dissociation enthalpy (kJ/mol) |
| --- | --- | --- |
| C-O | [CH3] (methyl radical) + [O]c1c[nH]c2cc([N+](=O)[O-])ccc12 | 235.2 |
| C-N | COc1c[nH]c2c[c]ccc12 + O=[N+][O-] | 315.7 |
| N-H | COC1=C[N]c2cc([N+](=O)[O-])ccc21 + [H] (hydrogen atom) | 358.4 |
| C-H | [CH2]Oc1c[nH]c2cc([N+](=O)[O-])ccc12 + [H] (hydrogen atom) | 410.3 |
| C-O | C[O] (methoxy radical) + O=[N+]([O-])c1ccc2[c]c[nH]c2c1 | 439.9 |
| C-H | COc1c[nH]c2cc([N+](=O)[O-])c[c]c12 + [H] (hydrogen atom) | 479.8 |
| C-H | COc1c[nH]c2cc([N+](=O)[O-])[c]cc12 + [H] (hydrogen atom) | 484.6 |
| C-H | COc1[c][nH]c2cc([N+](=O)[O-])ccc12 + [H] (hydrogen atom) | 486.2 |
| C-H | COc1c[nH]c2[c]c([N+](=O)[O-])ccc12 + [H] (hydrogen atom) | 487.1 |

Cc1cccc(NCO)c1

| bond | radicals formed | bond dissociation enthalpy (kJ/mol) |
| --- | --- | --- |
| C-N | Cc1cccc([NH])c1 + [CH2]O | 311.7 |
| N-H | Cc1cccc([N]CO)c1 + [H] (hydrogen atom) | 374.1 |
| C-H | [CH2]c1cccc(NCO)c1 + [H] (hydrogen atom) | 374.7 |
| C-O | [CH2]Nc1cccc(C)c1 + [OH] (hydroxyl radical) | 376.6 |
| C-H | Cc1cccc(N[CH]O)c1 + [H] (hydrogen atom) | 393.5 |
| C-N | Cc1c[c]ccc1 + [NH]CO | 422.4 |
| C-C | [CH3] (methyl radical) + OCNc1c[c]ccc1 | 431.4 |
| O-H | Cc1cccc(NC[O])c1 + [H] (hydrogen atom) | 446.0 |
| C-H | Cc1[c]c(NCO)ccc1 + [H] (hydrogen atom) | 467.5 |
| C-H | Cc1cc[c]c(NCO)c1 + [H] (hydrogen atom) | 469.1 |
| C-H | Cc1c[c]cc(NCO)c1 + [H] (hydrogen atom) | 470.2 |
| C-H | Cc1[c]ccc(NCO)c1 + [H] (hydrogen atom) | 475.6 |

O=CC1CC1Oc1cccc2ncncc12

| bond | radicals formed | bond dissociation enthalpy (kJ/mol) |
| --- | --- | --- |
| C-O | O=CC1[CH]C1 + [O]c1cccc2ncncc12 | 304.9 |
| C-H | O=[C]C1CC1Oc1cccc2ncncc12 + [H] (hydrogen atom) | 376.9 |
| C-C | [CH]=O (formyl radical) + [CH]1CC1Oc1cccc2ncncc12 | 396.9 |
| C-H | O=CC1C[C]1Oc1cccc2ncncc12 + [H] (hydrogen atom) | 441.6 |
| C-H | O=CC1CC1Oc1cccc2ncn[c]c12 + [H] (hydrogen atom) | 444.6 |
| C-H | O=C[C]1CC1Oc1cccc2ncncc12 + [H] (hydrogen atom) | 444.7 |
| C-H | O=CC1CC1Oc1cccc2n[c]ncc12 + [H] (hydrogen atom) | 454.7 |
| C-H | O=CC1[CH]C1Oc1cccc2ncncc12 + [H] (hydrogen atom) | 465.4 |
| C-H | O=CC1CC1Oc1c[c]cc2ncncc12 + [H] (hydrogen atom) | 471.0 |
| C-H | O=CC1CC1Oc1[c]ccc2ncncc12 + [H] (hydrogen atom) | 475.5 |
| C-H | O=CC1CC1Oc1cc[c]c2ncncc12 + [H] (hydrogen atom) | 485.5 |

CC(=O)NCCC1CCC(C(=O)Nc2ccccc2C(=O)O)S1

| bond | radicals formed | bond dissociation enthalpy (kJ/mol) |
| --- | --- | --- |
| C-C | CC(=O)NCCC1CC[CH]S1 + O=[C]Nc1ccccc1C(=O)O | 354.1 |
| C-H | CC(=O)NCCC1CC[C](C(=O)Nc2ccccc2C(=O)O)S1 + [H] (hydrogen atom) | 368.3 |
| C-C | [CH2]NC(C)=O + [CH2]C1CCC(C(=O)Nc2ccccc2C(=O)O)S1 | 370.0 |
| C-C | [CH2]CNC(C)=O + O=C(O)c1ccccc1NC(=O)C1CC[CH]S1 | 374.1 |
| C-C | [CH3] (methyl radical) + O=[C]NCCC1CCC(C(=O)Nc2ccccc2C(=O)O)S1 | 375.7 |
| C-N | CC(=O)NCCC1CCC([C]=O)S1 + [NH]c1ccccc1C(=O)O | 381.9 |
| C-H | CC(=O)NCC[C]1CCC(C(=O)Nc2ccccc2C(=O)O)S1 + [H] (hydrogen atom) | 385.2 |
| C-H | CC(=O)N[CH]CC1CCC(C(=O)Nc2ccccc2C(=O)O)S1 + [H] (hydrogen atom) | 394.9 |
| C-H | CC(=O)NCCC1C[CH]C(C(=O)Nc2ccccc2C(=O)O)S1 + [H] (hydrogen atom) | 409.8 |
| C-H | CC(=O)NC[CH]C1CCC(C(=O)Nc2ccccc2C(=O)O)S1 + [H] (hydrogen atom) | 410.0 |
| C-H | [CH2]C(=O)NCCC1CCC(C(=O)Nc2ccccc2C(=O)O)S1 + [H] (hydrogen atom) | 419.2 |
| C-H | CC(=O)NCCC1[CH]CC(C(=O)Nc2ccccc2C(=O)O)S1 + [H] (hydrogen atom) | 419.4 |
| C-N | CC([NH])=O + [CH2]CC1CCC(C(=O)Nc2ccccc2C(=O)O)S1 | 423.7 |
| C-N | C[C]=O (acetyl radical) + [NH]CCC1CCC(C(=O)Nc2ccccc2C(=O)O)S1 | 424.4 |
| N-H | CC(=O)NCCC1CCC(C(=O)[N]c2ccccc2C(=O)O)S1 + [H] (hydrogen atom) | 431.7 |
| N-H | CC(=O)[N]CCC1CCC(C(=O)Nc2ccccc2C(=O)O)S1 + [H] (hydrogen atom) | 455.0 |
| C-O | CC(=O)NCCC1CCC(C(=O)Nc2ccccc2[C]=O)S1 + [OH] (hydroxyl radical) | 464.6 |
| O-H | CC(=O)NCCC1CCC(C(=O)Nc2ccccc2C([O])=O)S1 + [H] (hydrogen atom) | 468.3 |
| C-H | CC(=O)NCCC1CCC(C(=O)Nc2c[c]ccc2C(=O)O)S1 + [H] (hydrogen atom) | 470.9 |
| C-H | CC(=O)NCCC1CCC(C(=O)Nc2cc[c]cc2C(=O)O)S1 + [H] (hydrogen atom) | 475.0 |
| C-H | CC(=O)NCCC1CCC(C(=O)Nc2ccc[c]c2C(=O)O)S1 + [H] (hydrogen atom) | 475.6 |
| C-C | CC(=O)NCCC1CCC(C(=O)Nc2[c]cccc2)S1 + O=[C]O | 476.1 |
| C-H | CC(=O)NCCC1CCC(C(=O)Nc2[c]cccc2C(=O)O)S1 + [H] (hydrogen atom) | 478.1 |
| C-N | CC(=O)NCCC1CCC(C([NH])=O)S1 + O=C(O)c1[c]cccc1 | 496.9 |